Calculated dissociation curves (isolated molecules, molecules kept rigid in the shapes that they have in contact, zero with the same shapes far apart, machine-learned potential, ±0.004 eV)

Br and O=c1cc[nH]c(=O)[nH]1, Br···O:

distance (Å)	energy (eV)
2.78	-0.152
2.98	-0.326
3.18	-0.364
3.38	-0.342
3.58	-0.295
3.88	-0.219
4.18	-0.154
4.68	-0.081
5.18	-0.041
6.18	-0.010
7.18	-0.002
9.18	0.001

C=CP(C)C and ClC(Cl)Cl, P···Cl:

distance (Å)	energy (eV)
3.37	-0.145
3.57	-0.210
3.77	-0.227
3.97	-0.217
4.17	-0.196
4.47	-0.157
4.77	-0.121
5.27	-0.075
5.77	-0.047
6.77	-0.020
7.77	-0.010
9.77	-0.003

CC1=NCCO1 and NC=O, N···H:

distance (Å)	energy (eV)
1.58	-0.170
1.78	-0.371
1.98	-0.416
2.18	-0.392
2.38	-0.342
2.68	-0.263
2.98	-0.196
3.48	-0.119
3.98	-0.073
4.98	-0.032
5.98	-0.016
7.98	-0.006

C/N=C/COC and CN(C)C, C···C:

distance (Å)	energy (eV)
3.31	-0.119
3.51	-0.184
3.71	-0.200
3.91	-0.190
4.11	-0.169
4.41	-0.132
4.71	-0.097
5.21	-0.053
5.71	-0.027
6.71	-0.005
7.71	0.000
9.71	0.001

C=O and CCCC, C···C:

distance (Å)	energy (eV)
3.23	-0.025
3.43	-0.067
3.63	-0.076
3.83	-0.071
4.03	-0.061
4.33	-0.045
4.63	-0.032
5.13	-0.018
5.63	-0.011
6.63	-0.004
7.63	-0.002
9.63	-0.001

COC(=S)CS and CN, S···N:

distance (Å)	energy (eV)
3.19	-0.157
3.39	-0.206
3.59	-0.219
3.79	-0.211
3.99	-0.194
4.29	-0.160
4.59	-0.128
5.09	-0.085
5.59	-0.056
6.59	-0.026
7.59	-0.014
9.59	-0.005